# Electron affinities of radicals, computed (gas phase, 298.15 K, ±2 kJ/mol)

radical	anion	electron affinity (kJ/mol)
CC(C)(CC[NH])Cc1ccccc1	CC(C)(CC[NH-])Cc1ccccc1	111
CC(C)(CC[NH])S(C)(=O)=O	CC(C)(CC[NH-])S(C)(=O)=O	142
CC(C)(CC[O])C1CC1	CC(C)(CC[O-])C1CC1	187
CC(C)([CH]C=O)Cc1ccccc1	CC(C)([CH-]C=O)Cc1ccccc1	203
CC(C)(CC[O])C(F)(F)F	CC(C)(CC[O-])C(F)(F)F	222
[CH2]S(=O)(=O)C(C)(C)CCN	[CH2-]S(=O)(=O)C(C)(C)CCN	223
CC(C)(CCN)C([NH])=O	CC(C)(CCN)C([NH-])=O	291
CC(C)(CCO)C([NH])=O	CC(C)(CCO)C([NH-])=O	298
CC(C)(CCO)C([O])=O	CC(C)(CCO)C(=O)[O-]	371